**Electron affinities of radicals, computed (gas phase, 298.15 K, from a machine-learned potential, ±0.02 eV)**

{"radical": "N#Cc1ccc(COC([O])=O)cc1", "anion": "N#Cc1ccc(COC(=O)[O-])cc1", "electron_affinity_ev": 4.153}
{"radical": "[CH2]C(=O)C(O)C(N)=O", "anion": "[CH2-]C(=O)C(O)C(N)=O", "electron_affinity_ev": 2.472}
{"radical": "CC(=O)[C](O)C(N)=O", "anion": "CC(=O)[C-](O)C(N)=O", "electron_affinity_ev": 2.072}
{"radical": "CC(=O)C([O])C(N)=O", "anion": "CC(=O)C([O-])C(N)=O", "electron_affinity_ev": 2.987}
{"radical": "CC(=O)C(O)C([NH])=O", "anion": "CC(=O)C(O)C([NH-])=O", "electron_affinity_ev": 3.562}
{"radical": "[C]#Cc1oc(N)cc1C=C", "anion": "[C-]#Cc1oc(N)cc1C=C", "electron_affinity_ev": 2.705}
{"radical": "C#Cc1oc([NH])cc1C=C", "anion": "C#Cc1oc([NH-])cc1C=C", "electron_affinity_ev": 1.738}
{"radical": "O=C[N]C(=O)Nc1ccc(C(F)(F)F)cc1", "anion": "O=C[N-]C(=O)Nc1ccc(C(F)(F)F)cc1", "electron_affinity_ev": 4.357}
{"radical": "O=CNC(=O)[N]c1ccc(C(F)(F)F)cc1", "anion": "O=CNC(=O)[N-]c1ccc(C(F)(F)F)cc1", "electron_affinity_ev": 3.652}
{"radical": "[CH2]C(=O)Oc1ccc2ccc(C(C)(C)C)nc2c1", "anion": "[CH2-]C(=O)Oc1ccc2ccc(C(C)(C)C)nc2c1", "electron_affinity_ev": 2.330}